**Calculated conformers of c1nncn1CCC[C@@H]1C[C@@H]2CCSCC[C@H]2S1 (gas phase, atoms numbered as in the SMILES, hydrogens last, ±0.4 kJ/mol)**

conformer: shape | relative energy (kJ/mol)
1: C4-N5-C6-C7 -112°; N5-C6-C7-C8 56°; C6-C7-C8-C9 58°; C7-C8-C9-C10 175° | 0.00
2: C4-N5-C6-C7 65°; N5-C6-C7-C8 57°; C6-C7-C8-C9 59°; C7-C8-C9-C10 176° | 0.18
3: C4-N5-C6-C7 -70°; N5-C6-C7-C8 -60°; C6-C7-C8-C9 180°; C7-C8-C9-C10 -179° | 0.66
4: C4-N5-C6-C7 68°; N5-C6-C7-C8 58°; C6-C7-C8-C9 177°; C7-C8-C9-C10 179° | 2.10
5: C4-N5-C6-C7 94°; N5-C6-C7-C8 -178°; C6-C7-C8-C9 -179°; C7-C8-C9-C10 -178° | 4.00